Isomers (computed, isolated molecules, 298.15 K)

C5H6O2 (±0.007 eV)

isomer         enthalpy above the lowest of these (eV)
O=C/C=C/C=C/O  0.000
O=C/C=C/C=C\O  0.034
O=C/C=C\C=C\O  0.084
O=C/C=C\C=C/O  0.108

C13H14 (±0.01 eV)

isomer                 enthalpy above the lowest of these (eV)
C#CCC/C=C/c1ccc(C)cc1  0.000
C#CCC/C=C\c1ccc(C)cc1  0.083

C14H13ClO (±0.03 eV)

isomer                          enthalpy above the lowest of these (eV)
O[C@@H](Cc1ccc(Cl)cc1)c1ccccc1  0.000
COCc1ccc(-c2ccc(Cl)cc2)cc1      0.470
Clc1ccc(-c2ccc(C3CCC3)o2)cc1    1.150

C11H12S (±0.01 eV)

isomer                       enthalpy above the lowest of these (eV)
CC#C[C@@H]1CC[C@H]1c1cccs1   0.000
CC#C[C@@H]1CC[C@@H]1c1cccs1  0.063